Molecules in contact, calculated (isolated molecules, best geometry found, against the relaxed molecules far apart, machine-learned potential, ±0.4 kJ/mol)

| pair | interaction energy (kJ/mol) |
| --- | --- |
| C=CCC1C=C1 with hydrogen cyanide, C#N | -14.9 |
| N#CC[C@@H]1CO1 with fluoromethane, CF | -19.0 |
| benzene, c1ccccc1 with uracil, O=c1cc[nH]c(=O)[nH]1 | -27.4 |